# Enthalpies of isomers, calculated (isolated molecules, 298.15 K)

## C13H24 (±2 kJ/mol)

isomer,enthalpy above the lowest of these (kJ/mol)
CC(C)[C@@]12CCCC[C@@H]1CCCC2,0
C=C(C)[C@@H]1CC[C@@H](C(C)(C)C)CC1,49
CC(C)(C)[C@@H]1CC[C@@H](C2CC2)CC1,83

## C8H14O3 (±0.9 kJ/mol)

isomer,enthalpy above the lowest of these (kJ/mol)
C=C[C@H](O)[C@H](O)CCC(C)=O,0
C=C[C@H](O)[C@@H](O)CCC(C)=O,1

## C13H10N2O (±3 kJ/mol)

isomer,enthalpy above the lowest of these (kJ/mol)
CC(=O)c1ccc(-c2ccc(C#N)cc2)[nH]1,0
COc1ncccc1-c1ccc(C#N)cc1,46
N#CCc1ncccc1Oc1ccccc1,76

## C8H9NO2S (±2 kJ/mol)

isomer,enthalpy above the lowest of these (kJ/mol)
CSc1ccc(C(=O)O)cc1N,0
CC(=O)Nc1ccc(O)cc1S,33
CSc1ccc(OC(C)=O)nc1,73
C=C(C)N(C(=O)O)c1cccs1,99
C=Cc1cccc(S(N)(=O)=O)c1,144
NS(=O)(=O)[C@H]1Cc2ccccc21,178
C=Cc1ncccc1S(C)(=O)=O,185
N#CCOCOCc1cccs1,224
O=S(=O)(c1ccccn1)C1CC1,225
C[S@](=O)/C=C/C=N/c1ccco1,315
O=[N+]([O-])c1ccc(CCS)cc1,330
O=[N+]([O-])c1cccc(CCS)c1,330